## Calculated bond strengths (isolated molecules, 298.15 K, ±0.5 kcal/mol)

### CC=NC(=O)CC1CO1

| bond | radicals formed | bond dissociation enthalpy (kcal/mol) |
| --- | --- | --- |
| C-H | CC=NC(=O)CC1[CH]O1 + [H] | 104.0 |
| C-H | CC=NC(=O)C[C]1CO1 + [H] | 102.3 |
| C-H | C[C]=NC(=O)CC1CO1 + [H] | 98.6 |
| C-C | [CH3] + [CH]=NC(=O)CC1CO1 | 93.8 |
| C-H | CC=NC(=O)[CH]C1CO1 + [H] | 91.2 |
| C-H | [CH2]C=NC(=O)CC1CO1 + [H] | 91.0 |
| C-C | [CH2]C(=O)N=CC + [CH]1CO1 | 90.5 |
| C-N | CC=[N] + O=[C]CC1CO1 | 77.2 |
| C-C | CC=N[C]=O + [CH2]C1CO1 | 70.4 |

### N#CCCC1CCC1

| bond | radicals formed | bond dissociation enthalpy (kcal/mol) |
| --- | --- | --- |
| C-C | [C]#N + [CH2]CC1CCC1 | 121.7 |
| C-H | N#CCCC1[CH]CC1 + [H] | 100.6 |
| C-H | N#CCCC1C[CH]C1 + [H] | 100.2 |
| C-H | N#CC[CH]C1CCC1 + [H] | 100.0 |
| C-H | N#CCC[C]1CCC1 + [H] | 99.0 |
| C-H | N#C[CH]CC1CCC1 + [H] | 93.1 |
| C-C | [CH2]CC#N + [CH]1CCC1 | 92.2 |
| C-C | [CH2]C#N + [CH2]C1CCC1 | 83.0 |

### CC(C)c1cncs1

| bond | radicals formed | bond dissociation enthalpy (kcal/mol) |
| --- | --- | --- |
| C-H | CC(C)c1[c]ncs1 + [H] | 114.4 |
| C-H | CC(C)c1cn[c]s1 + [H] | 111.0 |
| C-C | C[CH]C + [c]1cncs1 | 107.6 |
| C-H | [CH2]C(C)c1cncs1 + [H] | 102.0 |
| C-H | C[C](C)c1cncs1 + [H] | 84.1 |
| C-C | [CH3] + C[CH]c1cncs1 | 75.0 |

### NCC1CC(O)OC1=O

| bond | radicals formed | bond dissociation enthalpy (kcal/mol) |
| --- | --- | --- |
| O-H | NCC1CC([O])OC1=O + [H] | 109.2 |
| C-O | NCC1C[CH]OC1=O + [OH] | 103.3 |
| N-H | [NH]CC1CC(O)OC1=O + [H] | 103.0 |
| C-H | NCC1[CH]C(O)OC1=O + [H] | 100.2 |
| C-H | NCC1C[C](O)OC1=O + [H] | 100.1 |
| C-H | NC[C]1CC(O)OC1=O + [H] | 95.9 |
| C-H | N[CH]C1CC(O)OC1=O + [H] | 94.0 |
| C-N | [NH2] + [CH2]C1CC(O)OC1=O | 90.1 |
| C-C | [CH2]N + O=C1[CH]CC(O)O1 | 81.8 |

### O=c1ccn(CO)cc1

| bond | radicals formed | bond dissociation enthalpy (kcal/mol) |
| --- | --- | --- |
| C-H | O=c1[c]cn(CO)cc1 + [H] | 114.2 |
| C-H | O=c1c[c]n(CO)cc1 + [H] | 109.7 |
| O-H | [O]Cn1ccc(=O)cc1 + [H] | 105.3 |
| C-H | O=c1ccn([CH]O)cc1 + [H] | 92.7 |
| C-O | [CH2]n1ccc(=O)cc1 + [OH] | 88.2 |
| C-N | O=C1C=C[N]C=C1 + [CH2]O | 74.0 |

### CSc1cnccc1S

| bond | radicals formed | bond dissociation enthalpy (kcal/mol) |
| --- | --- | --- |
| C-H | CSc1cnc[c]c1S + [H] | 113.3 |
| C-H | CSc1cn[c]cc1S + [H] | 107.7 |
| C-H | CSc1[c]nccc1S + [H] | 106.7 |
| C-H | [CH2]Sc1cnccc1S + [H] | 95.5 |
| C-S | CSc1[c]ccnc1 + [SH] | 89.0 |
| C-S | C[S] + Sc1[c]cncc1 | 88.1 |
| S-H | CSc1cnccc1[S] + [H] | 86.4 |
| C-S | [CH3] + [S]c1cnccc1S | 65.8 |

### CSCC(=O)NCC=O

| bond | radicals formed | bond dissociation enthalpy (kcal/mol) |
| --- | --- | --- |
| N-H | CSCC(=O)[N]CC=O + [H] | 110.8 |
| C-N | CSC[C]=O + [NH]CC=O | 99.1 |
| C-H | [CH2]SCC(=O)NCC=O + [H] | 95.0 |
| C-N | CSCC([NH])=O + [CH2]C=O | 90.9 |
| C-H | CSCC(=O)NC[C]=O + [H] | 90.0 |
| C-H | CS[CH]C(=O)NCC=O + [H] | 89.0 |
| C-C | [CH2]SC + O=[C]NCC=O | 82.1 |
| C-H | CSCC(=O)N[CH]C=O + [H] | 80.3 |
| C-C | [CH2]NC(=O)CSC + [CH]=O | 77.2 |
| C-S | [CH3] + O=CCNC(=O)C[S] | 74.8 |
| C-S | C[S] + [CH2]C(=O)NCC=O | 70.5 |

### COP(OC)OCS

| bond | radicals formed | bond dissociation enthalpy (kcal/mol) |
| --- | --- | --- |
| C-H | [CH2]OP(OC)OCS + [H] | 98.4 |
| O-P | C[O] + CO[P]OCS | 95.4 |
| O-P | CO[P]OC + [O]CS | 95.0 |
| C-H | COP(OC)O[CH]S + [H] | 94.9 |
| S-H | COP(OC)OC[S] + [H] | 87.4 |
| C-S | [CH2]OP(OC)OC + [SH] | 73.4 |
| C-O | [CH3] + COP([O])OCS | 57.8 |
| C-O | COP([O])OC + [CH2]S | 52.7 |